Bond strengths of C=Cc1ccc(CC)nc1, computed (gas phase, 298.15 K, ±0.5 kcal/mol):

bond  radicals formed                             bond dissociation enthalpy (kcal/mol)
C-C   vinyl radical, [CH]=C + CCc1cc[c]cn1        116.3
C-H   C=Cc1c[c]c(CC)nc1 + hydrogen atom, [H]      112.1
C-H   C=Cc1[c]cc(CC)nc1 + hydrogen atom, [H]      111.0
C-H   [CH]=Cc1ccc(CC)nc1 + hydrogen atom, [H]     110.6
C-H   C=Cc1[c]nc(CC)cc1 + hydrogen atom, [H]      105.5
C-H   C=[C]c1ccc(CC)nc1 + hydrogen atom, [H]      103.1
C-H   [CH2]Cc1ccc(C=C)cn1 + hydrogen atom, [H]    101.5
C-C   C=Cc1cc[c]nc1 + ethyl radical, [CH2]C       98.9
C-H   C=Cc1ccc([CH]C)nc1 + hydrogen atom, [H]     85.6
C-C   [CH2]c1ccc(C=C)cn1 + methyl radical, [CH3]  77.0